Distorted molecules, calculated positions (Å) and forces (eV/Å, ±0.009). Atoms in the order of the SMILES, hydrogens last

F[C@H](c1ccccc1)[C@@H]1CO1

Energy above the relaxed shape: 0.677 eV

Positions:
F1 2.336 -0.678 0.101
C2 1.034 -0.673 0.583
C3 0.079 -0.243 -0.496
C4 -1.292 -0.306 -0.249
C5 -2.195 0.119 -1.214
C6 -1.736 0.603 -2.435
C7 -0.371 0.662 -2.684
C8 0.539 0.243 -1.717
C9 0.996 0.244 1.777
C10 1.279 -0.274 3.109
O11 0.061 0.011 2.579
H12 0.804 -1.687 0.917
H13 -1.647 -0.676 0.704
H14 -3.256 0.069 -1.015
H15 -2.440 0.931 -3.188
H16 -0.008 1.036 -3.631
H17 1.600 0.286 -1.909
H18 1.166 1.293 1.564
H19 1.649 0.397 3.873
H20 1.532 -1.321 3.225

Forces:
F1 0.008 -0.071 -0.134
C2 0.501 0.045 -0.285
C3 0.029 -0.002 0.003
C4 -0.006 0.015 0.015
C5 -0.006 0.002 -0.007
C6 -0.035 0.004 -0.010
C7 0.029 0.005 -0.012
C8 -0.035 0.003 0.015
C9 5.081 1.343 -4.594
C10 2.412 -0.465 0.718
O11 -8.190 -1.042 4.559
H12 -0.019 -0.007 0.034
H13 -0.013 -0.016 -0.016
H14 -0.008 0.002 0.000
H15 0.017 -0.010 0.014
H16 -0.008 -0.004 0.008
H17 0.012 0.001 0.004
H18 0.418 0.159 -0.272
H19 -0.090 0.024 -0.019
H20 -0.097 0.013 -0.021

COC(C)(OC)c1ccc(C#N)cc1

Energy above the relaxed shape: 9.356 eV

Positions:
C1 3.019 -0.822 -0.457
O2 1.854 -1.057 -0.055
C3 1.021 0.311 -0.214
C4 1.742 1.335 0.485
O5 1.083 0.620 -1.411
C6 0.702 -0.362 -2.508
C7 -0.267 0.367 0.246
C8 -0.806 -0.915 1.175
C9 -2.217 -1.033 1.509
C10 -3.098 -0.073 1.220
C11 -4.369 -0.297 1.602
N12 -5.517 -0.337 2.066
C13 -2.635 1.093 0.302
C14 -1.326 1.012 -0.234
H15 3.733 -0.448 0.560
H16 3.260 -1.920 -0.191
H17 3.389 -0.544 -1.417
H18 1.869 1.305 1.541
H19 2.562 1.366 -0.017
H20 1.157 2.244 0.401
H21 1.241 -1.396 -2.468
H22 -0.359 -0.650 -2.151
H23 0.568 -0.230 -3.420
H24 -0.029 -1.519 1.483
H25 -2.325 -1.824 2.316
H26 -3.470 1.580 -0.264
H27 -1.080 1.840 -0.738

Forces:
C1 9.106 -3.658 4.609
O2 -10.281 2.820 1.342
C3 2.412 -3.582 4.399
C4 -3.057 2.253 3.457
O5 1.727 1.589 -11.810
C6 -1.565 -5.036 11.445
C7 -6.587 -9.470 6.014
C8 -1.631 5.146 -2.808
C9 6.372 -2.472 2.236
C10 2.516 4.177 -4.163
C11 -9.716 0.502 3.677
N12 6.090 -0.047 -2.635
C13 -1.932 -4.262 0.771
C14 -2.534 1.506 1.921
H15 -1.295 0.211 -3.064
H16 1.861 0.872 -1.663
H17 -0.402 0.691 -0.807
H18 0.245 -1.000 0.802
H19 5.556 1.203 -2.440
H20 0.167 0.389 -0.589
H21 -0.304 2.148 0.569
H22 1.396 0.088 -0.636
H23 -0.180 3.671 -7.978
H24 1.049 -1.539 0.789
H25 -0.757 0.845 -1.423
H26 1.133 0.073 0.908
H27 0.609 2.882 -2.921

NC(=O)[C@H](O)[C@@H](O)CCl

Energy above the relaxed shape: 0.174 eV

Positions:
N1 -2.097 -0.035 0.266
C2 -1.055 -0.099 1.163
O3 -1.094 0.341 2.256
C4 0.172 -0.880 0.675
O5 1.148 -0.792 1.652
C6 0.773 -0.339 -0.683
O7 -0.164 -0.644 -1.690
C8 1.066 1.138 -0.575
Cl9 1.761 1.669 -2.143
H10 -1.945 -0.315 -0.708
H11 -2.919 0.522 0.548
H12 -0.154 -1.897 0.464
H13 0.712 -0.372 2.398
H14 1.702 -0.884 -0.832
H15 0.160 -0.288 -2.505
H16 1.790 1.338 0.199
H17 0.131 1.684 -0.448

Forces:
N1 -0.144 0.415 0.314
C2 -0.838 -1.354 -3.750
O3 0.035 1.262 2.936
C4 0.124 0.815 -1.198
O5 0.456 -0.350 -0.019
C6 -0.454 -0.413 1.399
O7 -0.290 -0.253 0.510
C8 -0.360 -0.218 -0.591
Cl9 0.034 0.125 0.073
H10 -0.113 0.300 0.782
H11 0.912 -0.664 -0.427
H12 0.073 -0.274 0.130
H13 -0.088 0.157 0.374
H14 0.133 -0.081 -0.076
H15 0.273 0.300 -0.710
H16 0.026 0.097 0.141
H17 0.220 0.135 0.112

C=C(C)[C@H]1C(=O)OC[C@@H]1[SiH3]

Energy above the relaxed shape: 9.545 eV

Positions:
C1 -1.748 1.530 -1.002
C2 -1.249 0.896 -0.127
C3 -2.188 0.258 0.992
C4 0.191 0.551 0.100
C5 0.755 1.168 1.489
O6 0.452 2.002 2.181
O7 1.696 0.431 1.928
C8 2.026 -0.617 0.752
C9 0.606 -0.874 0.248
Si10 1.094 -1.708 -1.711
H11 -0.825 1.920 -1.905
H12 -2.806 1.637 -1.226
H13 -2.935 0.425 0.771
H14 -1.802 0.533 1.929
H15 -1.974 -0.993 0.985
H16 0.694 1.204 -0.695
H17 2.876 -0.394 0.064
H18 2.254 -1.545 1.247
H19 -0.001 -1.506 0.603
H20 1.617 -2.725 -1.513
H21 -0.466 -1.740 -2.162
H22 1.793 -0.646 -2.485

Forces:
C1 -1.162 6.813 -11.778
C2 3.178 -7.818 11.024
C3 24.579 -8.294 3.717
C4 -0.603 3.354 -0.044
C5 -0.134 -4.488 -4.782
O6 -3.980 7.327 3.750
O7 4.954 -4.854 -2.171
C8 -1.645 -1.201 2.901
C9 7.346 5.054 -7.737
Si10 -8.931 12.087 -0.097
H11 -3.255 -0.750 2.370
H12 0.366 0.353 0.057
H13 -23.128 4.938 -5.770
H14 -0.164 0.705 1.241
H15 -0.905 3.348 -0.169
H16 0.150 -1.366 0.754
H17 -1.100 0.827 0.581
H18 0.880 -0.047 0.729
H19 -4.099 -4.554 3.619
H20 5.563 -10.652 1.623
H21 1.997 -0.382 0.019
H22 0.092 -0.399 0.161

C=C(C)[C@H]1C(=O)N[C@H]1O

Energy above the relaxed shape: 0.282 eV

Positions:
C1 -0.041 1.608 -1.094
C2 0.141 0.256 -0.995
C3 -0.321 -0.750 -2.008
C4 0.723 -0.368 0.267
C5 1.187 0.591 1.354
O6 2.083 1.371 1.489
N7 0.223 0.150 2.221
C8 -0.337 -0.855 1.313
O9 -1.694 -0.689 1.079
H10 -0.512 1.960 -1.932
H11 0.303 2.244 -0.353
H12 0.533 -1.283 -2.358
H13 -1.031 -1.440 -1.631
H14 -0.804 -0.222 -2.875
H15 1.479 -1.087 0.009
H16 0.082 0.269 3.219
H17 -0.179 -1.893 1.622
H18 -1.784 0.157 0.581

Forces:
C1 0.574 -3.922 0.529
C2 -0.378 0.998 0.962
C3 -0.270 2.072 -1.193
C4 -0.684 0.974 -1.029
C5 0.071 -0.355 0.554
O6 0.378 0.475 -0.113
N7 -0.337 -0.421 0.228
C8 0.262 -0.137 0.461
O9 0.106 0.713 -0.880
H10 -1.002 1.088 -1.879
H11 0.579 1.188 1.184
H12 0.584 -0.562 -0.418
H13 -0.625 -0.682 0.632
H14 0.527 -0.538 0.704
H15 0.262 -0.477 0.016
H16 0.147 0.102 -0.353
H17 -0.168 0.259 0.087
H18 -0.029 -0.774 0.507

CCC[C@](O)(C#N)c1ccc(Cl)cc1

Energy above the relaxed shape: 1.882 eV

Positions:
C1 3.108 -0.285 -1.524
C2 1.506 -0.104 -1.314
C3 0.935 -1.369 -0.716
C4 -0.599 -1.096 -0.493
O5 -1.028 -2.379 0.027
C6 -1.158 -0.933 -1.899
N7 -1.736 -0.843 -2.914
C8 -0.919 -0.072 0.447
C9 -0.643 -0.169 1.814
C10 -0.935 0.895 2.683
C11 -1.499 1.945 2.205
Cl12 -1.890 3.308 3.354
C13 -1.765 2.219 0.868
C14 -1.461 1.111 -0.056
H15 3.581 0.589 -1.934
H16 3.285 -1.114 -2.156
H17 3.559 -0.528 -0.519
H18 1.395 0.811 -0.585
H19 1.141 0.104 -2.299
H20 1.360 -1.460 0.339
H21 1.124 -2.133 -1.337
H22 -1.956 -2.445 0.246
H23 -0.276 -1.224 2.115
H24 -0.786 0.653 3.825
H25 -2.263 3.120 0.595
H26 -1.673 1.287 -1.092

Forces:
C1 -1.700 0.110 2.292
C2 3.439 1.490 1.355
C3 -0.972 4.696 3.830
C4 0.992 -4.495 -2.008
O5 0.550 -0.245 -0.328
C6 -1.322 0.242 -0.040
N7 1.038 -0.148 1.272
C8 -0.598 3.085 0.542
C9 0.401 -2.243 -0.288
C10 2.536 -6.452 4.083
C11 -2.385 6.494 -0.863
Cl12 0.204 -1.021 -0.722
C13 0.697 -3.349 -1.128
C14 -0.746 2.969 2.339
H15 0.046 0.380 -0.088
H16 0.200 -0.847 -0.743
H17 -0.310 0.356 -1.024
H18 -0.133 -1.671 -1.585
H19 -0.694 0.324 -0.378
H20 -0.386 -0.420 -1.486
H21 0.305 -3.101 -1.810
H22 -0.349 0.555 -0.142
H23 -0.492 2.172 0.052
H24 -0.281 1.021 -2.447
H25 -0.033 0.346 -0.360
H26 -0.006 -0.250 -0.324